**Enthalpies of isomers (calculated, gas phase, 298.15 K)**

C8H7N5O (±1 kJ/mol):

isomer	relative enthalpy (kJ/mol)
Nc1nccc2c(/C=N/O)cnnc12	0
Nc1nccc2c(/C=N\O)cnnc12	11

C9H15Cl (±0.8 kJ/mol):

isomer	relative enthalpy (kJ/mol)
CC(C)/C=C/[C@H]1C[C@@H]1CCl	0
CC(C)/C=C/[C@H]1C[C@H]1CCl	3
CC(C)/C=C\[C@H]1C[C@@H]1CCl	4
CC(C)/C=C\[C@H]1C[C@H]1CCl	7

C6H10O4S (±2 kJ/mol):

isomer	relative enthalpy (kJ/mol)
CC(=O)OCSCCC(=O)O	0
CC(=O)OCSCOC(C)=O	38
COC(=O)CSCOC(C)=O	49
COC(=O)CSCC(=O)OC	62
CS(=O)(=O)[C@H]1CO[C@H](C=O)C1	176

C6H10F3N (±0.8 kJ/mol):

isomer	relative enthalpy (kJ/mol)
CCC/N=C/CC(F)(F)F	0
CCC/N=C\CC(F)(F)F	16

C17H15N3O3S (±1.4 kJ/mol):

isomer	relative enthalpy (kJ/mol)
CS[C@H](c1ccc2cccnc2c1)[C@H](O)OC(=O)c1cncnc1	0
CS[C@H](c1ccc2cccnc2c1)[C@@H](O)OC(=O)c1cncnc1	3

C8H14O3S (±0.9 kJ/mol):

isomer	relative enthalpy (kJ/mol)
C=C(C)[C@H](C[S@@](C)=O)OC(C)=O	0
C=C(C)[C@H](C[S@](C)=O)OC(C)=O	1